**Calculated bond lengths and angles (isolated molecules, atoms numbered as in the SMILES, hydrogens last)**

C1C[C@@H](C[C@@H]2CCOCO2)C[C@H]2OCS[C@@H]2C1

bond	length (Å)
C1-C2	1.532
C2-C3	1.536
C3-C4	1.529
C4-C5	1.513
C5-C6	1.521
C6-C7	1.519
C7-O8	1.420
O8-C9	1.398
C9-O10	1.400
C3-C11	1.536
C11-C12	1.516
C12-O13	1.422
O13-C14	1.400
C14-S15	1.839
S15-C16	1.821
C16-C17	1.519
C17-C1	1.529
O10-C5	1.427
C16-C12	1.528

angle	value (degrees)
C2-C1-C17	113.1
C1-C2-C3	116.9
C2-C3-C4	110.2
C2-C3-C11	115.1
C4-C3-C11	110.0
C3-C4-C5	114.4
C4-C5-C6	113.0
C4-C5-O10	107.4
C6-C5-O10	109.2
C5-C6-C7	109.3
C6-C7-O8	110.2
C7-O8-C9	110.2
O8-C9-O10	112.7
C9-O10-C5	111.0

CP(C)C[C@@H](Cl)Br

bond	length (Å)
C1-P2	1.837
P2-C3	1.835
P2-C4	1.860
C4-C5	1.508
C5-Cl6	1.774
C5-Br7	1.948

angle	value (degrees)
C1-P2-C3	98.3
C1-P2-C4	97.1
C3-P2-C4	101.4
P2-C4-C5	112.8
C4-C5-Cl6	111.8
C4-C5-Br7	110.7
Cl6-C5-Br7	109.6

OC[C@@H](CNc1nc2c([nH]1)CCNC2)N1CNCc2cnccc21

bond	length (Å)
O1-C2	1.412
C2-C3	1.527
C3-C4	1.535
C4-N5	1.480
N5-C6	1.410
C6:N7	1.313
N7:C8	1.382
C8:C9	1.361
C9:N10	1.379
C9-C11	1.487
C11-C12	1.539
C12-N13	1.461
N13-C14	1.467
C3-N15	1.457
N15-C16	1.451
C16-N17	1.458
N17-C18	1.461
C18-C19	1.507
C19:C20	1.386
C20:N21	1.335
N21:C22	1.335
C22:C23	1.386
C23:C24	1.402
N10:C6	1.356
C24-N15	1.379
C14-C8	1.493
C24:C19	1.409

angle	value (degrees)
O1-C2-C3	115.0
C2-C3-C4	111.1
C2-C3-N15	113.4
C4-C3-N15	111.9
C3-C4-N5	113.6
C4-N5-C6	115.3
N5-C6-N7	124.0
N5-C6-N10	123.0
N7-C6-N10	113.0
C6-N7-C8	104.3
N7-C8-C9	110.7
N7-C8-C14	127.0
C9-C8-C14	122.3
C8-C9-N10	105.9

C[Si](C)(C)/C=C/C1CC1

bond	length (Å)
C1-Si2	1.870
Si2-C3	1.868
Si2-C4	1.869
Si2-C5	1.859
C5=C6	1.341
C6-C7	1.482
C7-C8	1.498
C8-C9	1.502
C9-C7	1.513

angle	value (degrees)
C1-Si2-C3	109.6
C1-Si2-C4	109.0
C1-Si2-C5	109.4
C3-Si2-C4	110.0
C3-Si2-C5	109.8
C4-Si2-C5	109.0
Si2-C5-C6	124.3
C5-C6-C7	126.6
C6-C7-C8	121.9
C6-C7-C9	119.0
C8-C7-C9	59.9
C7-C8-C9	60.6
C8-C9-C7	59.6

N#CC[C@@H](CC=O)Cc1ccc(C(F)(F)F)cc1

bond	length (Å)
N1#C2	1.157
C2-C3	1.463
C3-C4	1.536
C4-C5	1.522
C5-C6	1.504
C6=O7	1.208
C4-C8	1.534
C8-C9	1.504
C9:C10	1.395
C10:C11	1.388
C11:C12	1.390
C12-C13	1.499
C13-F14	1.341
C13-F15	1.337
C13-F16	1.338
C12:C17	1.390
C17:C18	1.389
C18:C9	1.395

angle	value (degrees)
N1-C2-C3	176.9
C2-C3-C4	111.4
C3-C4-C5	111.5
C3-C4-C8	111.8
C5-C4-C8	110.0
C4-C5-C6	114.6
C5-C6-O7	124.3
C4-C8-C9	113.0
C8-C9-C10	120.3
C8-C9-C18	120.9
C10-C9-C18	118.8
C9-C10-C11	120.9
C10-C11-C12	119.6
C11-C12-C13	120.3